# Proton affinities (calculated, isolated molecules, 298.15 K, ±2 kJ/mol)

## NCc1cccc(NCC2CC2)c1

ion formed: atom | proton affinity (kJ/mol)
NCc1cccc([NH2+]CC2CC2)c1: N | 950
[NH3+]Cc1cccc(NCC2CC2)c1: N | 945

## NCc1cccc(NCC=O)c1

[NH3+]Cc1cccc(NCC=O)c1: N | 949
NCc1cccc([NH2+]CC=O)c1: N | 918

## NCc1cccc(NCCl)c1

[NH3+]Cc1cccc(NCCl)c1: N | 936
NCc1cccc([NH2+]CCl)c1: N | 888

## NCc1cccc(NCO)c1

[NH3+]Cc1cccc(NCO)c1: N | 942
NCc1cccc([NH2+]CO)c1: N | 915